## Geometry, calculated (gas phase, Å, at the energy minimum)

41
C16H18N6O
H -3.4305 3.2454 -1.0309
C 6.5262 -2.6739 -1.4077
H -4.6501 0.2873 3.7409
H -3.9794 -1.2048 3.1006
C -3.3045 2.1791 -0.8498
H 6.6263 -3.7231 -1.2031
H 8.4854 -2.1980 -2.0508
C -4.2077 -0.1689 2.8565
N -1.3830 0.9267 0.0682
C -4.2863 0.5197 0.5605
N 7.5473 -1.8946 -1.8628
H 0.1568 2.2908 0.3742
C -4.6643 1.4768 -0.5549
H -2.2839 -0.1276 2.1559
C -2.3720 1.9410 0.3816
H -2.8297 1.7514 -1.7316
C 5.4481 -1.8296 -1.3002
H -5.3988 2.2013 -0.1969
C -0.1657 1.2770 0.1224
C 1.7018 -1.7428 -0.5961
O 3.8923 -3.4472 -0.6842
H -3.6722 -0.2828 0.1399
H -5.6396 -1.0084 1.3825
C 0.9417 0.3364 -0.1599
N 0.6597 -0.9566 -0.3644
N 2.1532 0.8986 -0.1711
C 3.0168 -1.2706 -0.6445
C 3.1868 0.0924 -0.4234
H -5.0731 0.9986 -1.4426
H 4.1661 0.5450 -0.4463
C 7.0631 -0.6286 -2.0160
C 4.1090 -2.2596 -0.8642
H -5.9950 0.6483 1.8726
N -2.9474 0.5497 2.5178
H -3.9382 2.2207 1.7884
H -1.8949 2.8686 0.7155
C -5.1900 -0.0510 1.6389
H 1.5066 -2.7955 -0.7538
N 5.8010 -0.5516 -1.6859
C -3.3545 1.3771 1.3958
H 7.6730 0.1832 -2.3709
SMILES: O=C(c1cnc(/C=N/[C@H]2CC[C@@H]3CCN[C@H]32)nc1)c1c[nH]cn1